Computed isomers (isolated molecules, 298.15 K):

C16H29N3O3 (±0.3 kcal/mol)

isomer: enthalpy above the lowest of these (kcal/mol)
- N[C@@H]1C[C@@H](C[C@H]2CCCC[C@@H]3COCN[C@@H]3N2)C[C@H]1C(=O)O: 4.4
- N[C@@H]1C[C@@H](C[C@@H]2CCCC[C@@H]3COCN[C@H]3N2)C[C@H]1C(=O)O: 3.3
- N[C@@H]1C[C@@H](C[C@H]2CCCC[C@H]3COCN[C@H]3N2)C[C@@H]1C(=O)O: 2.2
- N[C@@H]1C[C@@H](C[C@@H]2CCCC[C@H]3COCN[C@@H]3N2)C[C@@H]1C(=O)O: 0.0

C10H14O3 (±0.2 kcal/mol)

- C=C/C=C(/CC(C)=O)C(=O)COC: 2.7
- C=C/C=C(\CC(C)=O)C(=O)COC: 0.0

C6H11ClN2Si (±0.5 kcal/mol)

- C[Si](C)(C)c1cc(Cl)n[nH]1: 9.9
- C[Si](C)(CCl)c1ncc[nH]1: 0.0

C16H20N6O (±0.3 kcal/mol)

- CC(C)NC[C@@H](C)c1nc(C#Cc2ccn[nH]2)cc(/C=N\O)n1: 0.9
- CC(C)NC[C@@H](C)c1nc(C#Cc2ccn[nH]2)cc(/C=N/O)n1: 0.0

C9H11N3O6S (±0.3 kcal/mol)

- O=C(O)c1nonc1NC(=O)[C@@H]1OCS[C@@H]1CCO: 2.6
- O=C(O)c1nonc1NC(=O)[C@@H]1OCS[C@H]1CCO: 0.0

C12H12N2OS (±0.7 kcal/mol)

- Cc1c(C)c(C)c2c(ncn2C#CS)c1O: 52.2
- CSc1cnc(C)c2c(/C=N/O)cccc12: 51.5
- C(=N\[C@@H]1CCCO1)/c1cccc2csnc12: 34.5
- Cc1ccc(-c2ccnc([S@@](C)=O)n2)cc1: 33.4
- Cc1ccc(NC(=S)Nc2ccco2)cc1: 26.8
- COc1ccc(-c2ccnc(SC)n2)cc1: 22.9
- Cc1ccc(NC(=O)Nc2cccs2)cc1: 3.9
- CC(=O)Nc1csc(Cc2ccccc2)n1: 0.0